Calculated conformers of Cc1ccc([C@H]2NC(=O)[C@@H]2Br)cc1 (gas phase, atoms numbered as in the SMILES, hydrogens last, from a machine-learned potential, ±0.4 kJ/mol)

| conformer | shape | relative energy (kJ/mol) |
| --- | --- | --- |
| 1 | C4-C5-C6-N7 -32° | 0.0 |
| 2 | C4-C5-C6-N7 146° | 0.1 |
| 3 | C4-C5-C6-N7 151° | 0.1 |